Cube of single atoms of O and P, P8O10, computed:

Start (Å):
O (-0.07, 0.03, -0.00); O (3.73, -0.07, 0.01); P (3.91, 1.72, 0.05); O (3.98, 3.53, 0.07); O (2.53, 4.04, 0.00); O (0.66, 3.91, -0.04); O (0.10, 2.72, 0.02); O (0.06, 0.00, 2.86); O (2.63, 0.07, 3.91); P (4.06, 0.59, 4.00); P (3.97, 2.56, 3.98); P (3.49, 3.97, 3.89); P (1.56, 3.94, 3.95); P (0.08, 3.81, 3.98); O (0.07, 1.85, 4.01); P (3.93, -0.05, 2.03); P (3.85, 3.93, 2.06); O (-0.13, 3.98, 1.98)

Relaxed: P8O6 and 2 O2
Energy released: 48.7 eV, ±2%

Snake of single atoms of Be and O, Be6O6:

Start (Å):
O (0.07, -0.13, -0.01); Be (0.81, 1.46, -0.02); O (2.25, 2.16, 0.05); Be (3.30, 1.16, -0.08); O (4.37, -0.19, -0.02); Be (5.27, -1.70, -0.01); O (6.75, -2.16, -0.02); Be (7.83, -0.98, -0.03); O (8.59, 0.53, -0.02); Be (9.58, 1.84, 0.07); O (10.96, 2.05, 0.10); Be (12.09, 0.78, 0.02)

Relaxed: Be6O6
Energy released: 787 kJ/mol, ±2%

Relaxed positions (Å):
O -1.82 -0.04 0.01
Be -0.34 -0.03 0.01
O 1.06 -0.03 -0.00
Be 2.48 0.02 -0.01
O 3.90 0.06 -0.01
Be 5.31 0.15 -0.01
O 6.72 0.24 -0.01
Be 8.12 0.42 -0.01
O 9.53 0.61 -0.00
Be 10.92 0.87 0.01
O 12.31 1.13 0.03
Be 13.68 1.41 0.04

Spider of single atoms of H and Li, H16Li22:

Start (Å):
Li (0.98, 1.27, -0.04); Li (-0.39, 1.57, -0.03); Li (-1.45, 0.58, -0.00); Li (-1.43, -0.65, -0.08); Li (-0.48, -1.54, -0.01); Li (1.11, -1.25, 0.05); H (3.00, 1.25, 0.71); H (4.20, 1.74, 1.33); H (5.26, 2.26, 0.10); H (6.24, 2.75, -1.18); Li (1.22, 3.14, 0.82); Li (1.80, 4.33, 1.28); Li (2.22, 5.27, 0.11); Li (2.55, 6.21, -1.18); H (-1.32, 3.02, 0.75); H (-1.83, 4.28, 1.37); H (-2.27, 5.43, 0.04); H (-2.66, 6.30, -1.05); Li (-3.01, 1.26, 0.84); Li (-4.28, 1.65, 1.41); Li (-5.28, 2.22, -0.01); Li (-6.29, 2.44, -1.09); H (-3.10, -1.25, 0.77); H (-4.47, -1.91, 1.34); H (-5.21, -2.21, 0.14); H (-6.18, -2.63, -1.20); Li (-1.15, -2.96, 0.83); Li (-1.89, -4.33, 1.32); Li (-2.10, -5.28, 0.08); Li (-2.49, -6.28, -1.07); H (1.33, -2.89, 0.69); H (1.82, -4.41, 1.46); H (2.20, -5.36, 0.17); H (2.51, -6.22, -1.10); Li (2.96, -1.26, 0.76); Li (4.16, -1.71, 1.37); Li (5.38, -2.10, 0.08); Li (6.28, -2.67, -1.24)

Relaxed: HLi12, HLi2, 7 H2 (hydrogen), 2 Li2 and 4 Li
Energy released: 5651 kJ/mol, ±2%

Relaxed positions (Å):
Li 2.61 1.56 0.54
Li -0.06 3.28 0.66
Li -1.29 0.74 0.36
Li -2.59 -1.71 0.61
Li -0.04 -2.89 0.18
Li 1.95 -1.18 0.51
H 5.29 2.22 2.54
H 5.48 2.93 2.65
H 7.83 3.37 -1.84
H 7.31 3.21 -2.34
Li 2.33 4.58 1.87
Li 3.52 6.87 3.62
Li 3.90 7.79 0.87
Li 4.50 9.57 -1.51
H -1.83 5.21 2.44
H -1.99 5.94 2.51
H -2.88 6.84 -1.86
H -3.32 7.42 -1.77
Li -3.75 1.81 1.76
Li -6.30 2.30 3.66
Li -6.64 3.00 0.96
Li -9.62 3.53 -2.00
H -3.92 -2.47 2.72
H -4.40 -1.91 2.69
H -11.76 -5.05 -8.21
H -11.98 -5.17 -8.91
Li -1.36 -4.24 2.31
Li -2.65 -6.28 3.47
Li -2.69 -7.47 0.56
Li -3.56 -9.59 -1.59
H 1.62 -2.85 0.51
H -1.98 -4.79 3.81
H 3.37 -8.11 -3.76
H 3.63 -8.58 -4.26
Li 4.52 -1.23 1.61
Li 6.91 -2.37 3.76
Li 7.97 -2.47 1.14
Li 9.79 -3.76 -1.75

Heated to 2200 K, 1.5 ps at each temperature: H2Li18, Li2, 7 H2 (hydrogen) and 2 Li

Tree of single atoms of C, C12:

Start (Å):
C 0.04 0.09 -0.09
C 0.04 1.38 0.01
C 0.01 2.79 0.11
C -0.02 4.09 0.09
C 0.01 5.79 -0.02
C -0.09 7.18 -0.00
C -2.99 3.05 -0.00
C -1.53 2.55 0.00
C 1.52 2.56 -0.02
C 3.04 2.99 0.12
C -2.08 5.51 0.04
C 1.98 5.54 0.04

Relaxed: C12
Energy released: 25.3 eV, ±2%